## Proton affinities, computed (isolated molecules, 298.15 K, ±0.5 kcal/mol)

### c1ccc(CC2CCO2)cc1

ion formed: atom | proton affinity (kcal/mol)
c1ccc(CC2CC[OH+]2)cc1: O | 206.6

### CC1=CC1C=O

CC1=CC1C=[OH+]: O | 201.4

### N#Cc1cccc(C=CCS)c1

[NH+]#Cc1cccc(C=CCS)c1: N | 195.4
N#Cc1cccc(C=CC[SH2+])c1: S | 187.6

### Oc1cc2cccc(Cc3ccccc3)c2[nH]1

[OH2+]c1cc2cccc(Cc3ccccc3)c2[nH]1: O | 174.8

### CN(C)N1CCC(Cc2ccccc2)CC1

CN(C)[NH+]1CCC(Cc2ccccc2)CC1: N | 232.2
C[NH+](C)N1CCC(Cc2ccccc2)CC1: N | 229.8

### O=CCC(CC(=O)O)C1CC1

O=CCC(CC(O)=[OH+])C1CC1: O | 210.2

### O=C(O)CN=CCCO

O=C(O)C[NH+]=CCCO: N | 226.1
OCCC=NCC(O)=[OH+]: O | 209.6

### COC(=O)C(O)C=CC=O

COC(=O)C(O)C=CC=[OH+]: O | 205.3
COC(=[OH+])C(O)C=CC=O: O | 203.7